One bond to hydrogen stretched or pressed: calculated positions (Å) and forces (eV/Å, ±0.009); atoms in the order of the SMILES, hydrogens last

molecule                        bond     relaxed length (Å)  length (Å)  force on H, away from its neighbour (eV/Å)  energy above the relaxed shape (eV)
CC[C@H]1C[C@H]1/C=C\C(F)(F)F    C5–H20   1.078               0.949       6.764                                       0.387
C[Si](C)(C)c1cccnc1O            O11–H24  0.964               0.887       5.103                                       0.180
O=C/C=C\[C@H](C=O)c1ccc(Cl)cc1  C4–H17   1.084               1.409       -4.729                                      1.037
CC(C)(C)CC=C=CS                 C4–H16   1.091               1.418       -4.428                                      0.983

# CC[C@H]1C[C@H]1/C=C\C(F)(F)F

22
positions, forces
C -1.492 -2.478 -1.606 -0.015 -0.001 -0.023
C -0.700 -1.206 -1.329 -0.004 -0.014 0.004
C -0.963 -0.696 0.064 0.063 -0.049 0.006
C -0.135 -1.171 1.213 0.008 -0.040 -0.045
C -0.037 0.276 0.770 3.010 -4.342 -3.907
C 1.194 0.736 0.118 0.073 -0.057 -0.060
C 1.744 1.949 0.224 0.003 -0.033 -0.009
C 1.173 3.051 1.053 0.022 0.021 0.025
F -0.072 3.391 0.684 -0.021 -0.020 -0.006
F 1.105 2.737 2.358 -0.013 -0.007 -0.022
F 1.925 4.154 0.955 -0.013 -0.013 0.002
H -1.223 -3.261 -0.898 -0.002 0.000 0.002
H -1.304 -2.850 -2.612 -0.001 0.004 0.011
H -2.562 -2.295 -1.511 0.017 -0.007 0.002
H 0.364 -1.411 -1.458 -0.003 0.008 0.005
H -0.962 -0.438 -2.058 -0.003 0.008 -0.006
H -2.010 -0.526 0.280 -0.020 0.020 0.012
H 0.709 -1.805 0.978 -0.013 -0.004 0.003
H -0.604 -1.367 2.165 0.006 0.017 -0.011
H -0.468 0.908 1.331 -3.086 4.492 4.007
H 1.714 0.019 -0.505 -0.002 0.019 0.003
H 2.661 2.196 -0.290 -0.007 0.000 0.008

# C[Si](C)(C)c1cccnc1O

24
positions, forces
C -0.996 2.260 0.396 0.031 0.010 -0.010
Si -0.420 0.575 0.947 0.014 0.005 0.005
C -1.841 -0.363 1.717 -0.002 -0.012 0.008
C 0.972 0.736 2.178 -0.015 -0.010 0.020
C 0.170 -0.408 -0.541 0.011 -0.003 -0.022
C -0.409 -1.609 -0.940 -0.020 -0.036 0.004
C 0.069 -2.303 -2.052 -0.001 0.025 0.034
C 1.136 -1.764 -2.745 -0.001 0.011 -0.005
N 1.725 -0.610 -2.400 0.004 0.036 0.024
C 1.243 0.018 -1.342 -0.116 -0.069 0.069
O 1.852 1.183 -1.012 -3.631 -0.742 3.286
H -1.342 2.847 1.248 -0.006 0.007 0.010
H -1.818 2.183 -0.315 -0.020 -0.005 -0.013
H -0.182 2.804 -0.084 -0.011 -0.008 0.009
H -2.677 -0.474 1.025 0.002 0.002 0.003
H -2.208 0.175 2.593 0.003 -0.005 -0.010
H -1.537 -1.358 2.045 -0.005 0.010 0.000
H 0.647 1.303 3.053 0.002 -0.002 -0.005
H 1.820 1.253 1.732 0.012 0.007 -0.008
H 1.312 -0.242 2.520 -0.005 0.003 -0.004
H -1.242 -2.014 -0.378 0.010 0.008 -0.013
H -0.373 -3.235 -2.367 -0.007 -0.011 -0.005
H 1.545 -2.261 -3.614 0.006 0.003 0.001
H 2.497 1.296 -1.610 3.746 0.778 -3.380

# O=C/C=C\[C@H](C=O)c1ccc(Cl)cc1

23
positions, forces
O -1.837 -1.692 -1.724 -0.013 -0.006 -0.010
C -0.890 -2.387 -2.037 -0.085 0.076 0.021
C 0.527 -2.033 -1.858 0.447 0.011 0.012
C 0.995 -0.825 -1.510 3.970 0.417 0.276
C 0.176 0.392 -1.207 0.392 0.015 0.079
C 0.861 1.657 -1.683 0.072 0.052 -0.064
O 1.981 1.704 -2.131 -0.066 0.081 0.016
C -0.065 0.521 0.287 -0.028 -0.017 0.052
C -1.327 0.278 0.827 0.026 0.004 -0.056
C -1.543 0.387 2.195 -0.023 -0.004 0.049
C -0.487 0.739 3.024 0.016 0.006 -0.003
Cl -0.751 0.880 4.729 -0.001 -0.006 -0.014
C 0.779 0.982 2.509 -0.009 0.000 0.018
C 0.982 0.872 1.139 0.030 0.013 -0.030
H -1.066 -3.373 -2.496 0.023 -0.004 0.007
H 1.233 -2.828 -2.059 -0.041 0.006 0.001
H 2.390 -0.650 -1.417 -4.686 -0.560 -0.305
H -0.796 0.332 -1.695 -0.011 -0.069 -0.051
H 0.256 2.573 -1.567 0.007 -0.010 0.008
H -2.137 -0.015 0.174 -0.007 0.001 0.001
H -2.519 0.199 2.618 0.007 0.003 -0.007
H 1.587 1.256 3.170 -0.004 0.002 -0.002
H 1.968 1.066 0.734 -0.019 -0.008 0.003

# CC(C)(C)CC=C=CS

23
positions, forces
C -2.030 -0.566 -0.085 0.022 -0.037 -0.008
C -0.942 0.432 0.302 -0.224 0.128 -0.360
C -0.133 -0.119 1.473 -0.008 0.120 0.072
C -1.593 1.751 0.713 -1.849 1.214 -2.642
C -0.015 0.718 -0.895 0.006 -0.007 -0.013
C 0.675 -0.496 -1.452 0.056 -0.043 0.010
C 1.954 -0.740 -1.303 -0.045 0.009 0.006
C 3.226 -0.967 -1.106 -0.001 0.003 -0.026
S 3.912 -1.834 0.274 0.019 0.007 0.004
H -1.607 -1.538 -0.338 0.003 -0.004 0.012
H -2.723 -0.711 0.744 -0.013 0.000 0.006
H -2.601 -0.208 -0.943 0.010 0.019 0.008
H -0.776 -0.275 2.340 0.001 -0.011 0.020
H 0.662 0.574 1.758 -0.007 -0.023 0.004
H 0.327 -1.074 1.216 -0.022 0.024 -0.025
H -2.372 2.283 -0.346 2.425 -1.628 3.328
H -2.245 1.607 1.575 -0.209 0.097 -0.203
H -0.836 2.491 0.982 -0.147 0.130 -0.234
H 0.738 1.445 -0.587 0.009 0.009 0.001
H -0.611 1.180 -1.687 -0.014 -0.001 0.019
H 0.074 -1.214 -2.002 0.004 0.010 0.008
H 3.976 -0.628 -1.808 -0.009 -0.004 0.011
H 2.759 -1.992 0.931 -0.009 -0.008 0.002